Tautomeric equilibria, calculated (isolated molecules, 298.15 K, ±1.7 kJ/mol):

| tautomer A | tautomer B | ΔH (A to B) (kJ/mol) | ΔG (A to B) (kJ/mol) |
| --- | --- | --- | --- |
| CC(=O)C1CCN(C(N)=O)C1 | CC(O)=C1CCN(C(N)=O)C1 | 45 | 44 |
| CC(=O)C1CCN(C(N)=O)C1 | CC(O)=C1CCN(C(=N)O)C1 | 106 | 106 |
| CC(=O)C1CCN(C(N)=O)C1 | CC(=O)C1CCN(C(=N)O)C1 | 64 | 64 |
| CC(=O)C1CCN(C(N)=O)C1 | C=C(O)C1CCN(C(N)=O)C1 | 48 | 49 |
| CC(=O)C1CCN(C)C1 | CC(O)=C1CCN(C)C1 | 39 | 40 |
| CC(=O)C1CCN(C)C1 | C=C(O)C1CCN(C)C1 | 33 | 40 |
| CC(=O)C1CCN(C=O)C1 | C=C(O)C1CCN(C=O)C1 | 46 | 48 |
| CC(=O)C1CCN(C=O)C1 | CC(O)=C1CCN(C=O)C1 | 42 | 42 |
| CC(=O)C1CCN(Cl)C1 | C=C(O)C1CCN(Cl)C1 | 47 | 49 |
| CC(=O)C1CCN(Cl)C1 | CC(O)=C1CCN(Cl)C1 | 39 | 40 |
| CC(=O)C1CCN(S)C1 | C=C(O)C1CCN(S)C1 | 40 | 46 |
| CC(=O)C1CCN(S)C1 | CC(O)=C1CCN(S)C1 | 39 | 40 |
| CC(=O)C1CCNC1 | CC(O)=C1CCNC1 | 39 | 40 |
| CC(=O)C1CCNC1 | C=C(O)C1CCNC1 | 34 | 40 |